**Conformers (computed, gas phase, atoms numbered as in the SMILES, hydrogens last, from a machine-learned potential, ±0.4 kJ/mol)**

**COC(=O)c1ccc(C(=O)OC)s1**

{"conformer": "1", "shape": "C1-O2-C3-O4 0°; O2-C3-C5-C6 179°; C7-C8-C9-O10 0°; C8-C9-O11-C12 -180°", "delta_e_kj_per_mol": 0.0}
{"conformer": "2", "shape": "C1-O2-C3-O4 0°; O2-C3-C5-C6 179°; C7-C8-C9-O10 180°; C8-C9-O11-C12 180°", "delta_e_kj_per_mol": 1.0}
{"conformer": "3", "shape": "C1-O2-C3-O4 0°; O2-C3-C5-C6 0°; C7-C8-C9-O10 180°; C8-C9-O11-C12 180°", "delta_e_kj_per_mol": 2.6}

**COC(=O)c1ccc(C2CC2)s1**

{"conformer": "1", "shape": "C1-O2-C3-O4 0°; O2-C3-C5-C6 0°; C7-C8-C9-C10 -143°", "delta_e_kj_per_mol": 0.0}
{"conformer": "2", "shape": "C1-O2-C3-O4 0°; O2-C3-C5-C6 -2°; C7-C8-C9-C10 128°", "delta_e_kj_per_mol": 0.4}
{"conformer": "3", "shape": "C1-O2-C3-O4 0°; O2-C3-C5-C6 179°; C7-C8-C9-C10 -110°", "delta_e_kj_per_mol": 1.1}
{"conformer": "4", "shape": "C1-O2-C3-O4 0°; O2-C3-C5-C6 -180°; C7-C8-C9-C10 7°", "delta_e_kj_per_mol": 1.3}
{"conformer": "5", "shape": "C1-O2-C3-O4 -1°; O2-C3-C5-C6 0°; C7-C8-C9-C10 -31°", "delta_e_kj_per_mol": 1.8}